**Conformers (computed, isolated molecules, atoms numbered as in the SMILES, hydrogens last, ±0.4 kJ/mol)**

**CCc1cccc(NC[N+](=O)[O-])c1**

conformer  shape                                                                     energy above the lowest (kJ/mol)
1          C1-C2-C3-C4 96°; C6-C7-N8-C9 -169°; C7-N8-C9-N10 64°; N8-C9-N10-O11 31°   0.0
2          C1-C2-C3-C4 -93°; C6-C7-N8-C9 -171°; C7-N8-C9-N10 65°; N8-C9-N10-O11 31°  0.5
3          C1-C2-C3-C4 85°; C6-C7-N8-C9 170°; C7-N8-C9-N10 -66°; N8-C9-N10-O11 -29°  0.7
4          C1-C2-C3-C4 -88°; C6-C7-N8-C9 14°; C7-N8-C9-N10 65°; N8-C9-N10-O11 29°    0.9
5          C1-C2-C3-C4 87°; C6-C7-N8-C9 12°; C7-N8-C9-N10 66°; N8-C9-N10-O11 28°     1.0

**CN(C)CNc1cccc(Br)c1**

conformer  shape                                                   energy above the lowest (kJ/mol)
1          C1-N2-C4-N5 -175°; N2-C4-N5-C6 62°; C4-N5-C6-C7 -171°   0.0
2          C1-N2-C4-N5 -175°; N2-C4-N5-C6 62°; C4-N5-C6-C7 11°     0.6
3          C1-N2-C4-N5 -166°; N2-C4-N5-C6 176°; C4-N5-C6-C7 -166°  2.0
4          C1-N2-C4-N5 64°; N2-C4-N5-C6 -113°; C4-N5-C6-C7 -157°   3.2
5          C1-N2-C4-N5 -65°; N2-C4-N5-C6 84°; C4-N5-C6-C7 -162°    3.4

**CN(C)CNc1cccc(C(F)(F)F)c1**

conformer  shape                                                                      energy above the lowest (kJ/mol)
1          C1-N2-C4-N5 -174°; N2-C4-N5-C6 83°; C4-N5-C6-C7 -23°; C9-C10-C11-F12 145°  0.0
2          C1-N2-C4-N5 63°; N2-C4-N5-C6 61°; C4-N5-C6-C7 -171°; C9-C10-C11-F12 90°    1.1
3          C1-N2-C4-N5 62°; N2-C4-N5-C6 63°; C4-N5-C6-C7 10°; C9-C10-C11-F12 91°      1.7
4          C1-N2-C4-N5 72°; N2-C4-N5-C6 176°; C4-N5-C6-C7 -167°; C9-C10-C11-F12 96°   3.5
5          C1-N2-C4-N5 -66°; N2-C4-N5-C6 84°; C4-N5-C6-C7 -162°; C9-C10-C11-F12 23°   5.0

**CN(C)CNc1cccc(C(N)=O)c1**

conformer  shape                                                                                            energy above the lowest (kJ/mol)
1          C1-N2-C4-N5 173°; N2-C4-N5-C6 -83°; C4-N5-C6-C7 24°; C9-C10-C11-N12 20°; C10-C11-N12-H27 21°     0.0
2          C1-N2-C4-N5 -62°; N2-C4-N5-C6 -61°; C4-N5-C6-C7 -13°; C9-C10-C11-N12 -19°; C10-C11-N12-H27 -21°  1.7
3          C1-N2-C4-N5 61°; N2-C4-N5-C6 60°; C4-N5-C6-C7 -172°; C9-C10-C11-N12 157°; C10-C11-N12-H27 -171°  2.3
4          C1-N2-C4-N5 65°; N2-C4-N5-C6 62°; C4-N5-C6-C7 -169°; C9-C10-C11-N12 19°; C10-C11-N12-H27 172°    2.6
5          C1-N2-C4-N5 66°; N2-C4-N5-C6 61°; C4-N5-C6-C7 -168°; C9-C10-C11-N12 -19°; C10-C11-N12-H27 -171°  3.1

**CN(C)CNc1cccc(C2CC2)c1**

conformer  shape                                                                       energy above the lowest (kJ/mol)
1          C1-N2-C4-N5 174°; N2-C4-N5-C6 -84°; C4-N5-C6-C7 -155°; C9-C10-C11-C12 146°  0.0
2          C1-N2-C4-N5 167°; N2-C4-N5-C6 -175°; C4-N5-C6-C7 165°; C9-C10-C11-C12 -37°  5.3
3          C1-N2-C4-N5 167°; N2-C4-N5-C6 90°; C4-N5-C6-C7 32°; C9-C10-C11-C12 -145°    6.1
4          C1-N2-C4-N5 62°; N2-C4-N5-C6 61°; C4-N5-C6-C7 -170°; C9-C10-C11-C12 56°     7.0
5          C1-N2-C4-N5 174°; N2-C4-N5-C6 -61°; C4-N5-C6-C7 166°; C9-C10-C11-C12 40°    7.9

**CN(C)CNc1cccc(C=O)c1**

conformer  shape                                                                       energy above the lowest (kJ/mol)
1          C1-N2-C4-N5 64°; N2-C4-N5-C6 83°; C4-N5-C6-C7 -24°; C9-C10-C11-O12 179°     0.0
2          C1-N2-C4-N5 62°; N2-C4-N5-C6 60°; C4-N5-C6-C7 14°; C9-C10-C11-O12 -179°     1.7
3          C1-N2-C4-N5 -65°; N2-C4-N5-C6 -61°; C4-N5-C6-C7 169°; C9-C10-C11-O12 -180°  1.9
4          C1-N2-C4-N5 71°; N2-C4-N5-C6 176°; C4-N5-C6-C7 -167°; C9-C10-C11-O12 179°   3.2
5          C1-N2-C4-N5 -66°; N2-C4-N5-C6 85°; C4-N5-C6-C7 -164°; C9-C10-C11-O12 178°   4.8